Bond dissociation enthalpies of CC(C)C(O)C(=O)OCF, computed (isolated molecules, 298.15 K, ±0.02 eV):

bond: radicals formed; bond dissociation enthalpy (eV)
C-C: C[CH]C + O=C([CH]O)OCF; 3.227
C-H: CC(C)[C](O)C(=O)OCF + [H]; 3.591
C-C: [CH3] + C[CH]C(O)C(=O)OCF; 3.897
C-O: CC(C)[CH]C(=O)OCF + [OH]; 3.902
C-C: CC(C)[CH]O + O=[C]OCF; 3.950
C-O: CC(C)C(O)[C]=O + [O]CF; 4.157
C-O: CC(C)C(O)C([O])=O + [CH2]F; 4.163
C-H: C[C](C)C(O)C(=O)OCF + [H]; 4.232
C-H: CC(C)C(O)C(=O)O[CH]F + [H]; 4.426
C-H: [CH2]C(C)C(O)C(=O)OCF + [H]; 4.436
O-H: CC(C)C([O])C(=O)OCF + [H]; 4.777
C-F: [CH2]OC(=O)C(O)C(C)C + [F]; 4.989